## Calculated tautomers (gas phase, 298.15 K, ±0.4 to 0.8 kcal/mol)

tautomer A	tautomer B	ΔH (A to B) (kcal/mol)	ΔG (A to B) (kcal/mol)	B at equilibrium (%)
C=CC1CCCC1=C(O)O	C=CC1CCCC1C(=O)O	-21.4	-21.6	>99
CCNC(O)C(=N)Br	CCNC(=O)C(N)Br	-23.8	-24.1	>99
CCNC(O)=C(N)Br	CCNC(=O)C(N)Br	-24.1	-24.4	>99
CCN=C(O)C(N)Br	CCNC(=O)C(N)Br	-15.7	-15.8	>99
OC(=CC=C1CC1)Cc1ccc(F)cc1	O=C(C=CC1CC1)Cc1ccc(F)cc1	-18.9	-18.4	>99
O=C(CC=C1CC1)Cc1ccc(F)cc1	O=C(C=CC1CC1)Cc1ccc(F)cc1	-12.5	-12.2	>99
OC(=Cc1ccc(F)cc1)CC=C1CC1	O=C(C=CC1CC1)Cc1ccc(F)cc1	-20.0	-20.0	>99
OC(C=CC1CC1)=Cc1ccc(F)cc1	O=C(C=CC1CC1)Cc1ccc(F)cc1	-7.6	-7.8	>99
N#CC(O)=CCC(=O)C=O	N#CC(=O)C=CC(O)C=O	3.5	3.0	<1
N#CC(=O)C=CC(O)=CO	N#CC(=O)C=CC(O)C=O	4.0	3.1	<1
N#CC(O)=CC=C(O)C=O	N#CC(=O)C=CC(O)C=O	8.7	7.7	<1
N#CC(=O)C=CC(=O)CO	N#CC(=O)C=CC(O)C=O	2.3	2.7	1
CC(=O)N=c1cc(C(C)(C)C)[nH]o1	CC(=O)Nc1cc(C(C)(C)C)no1	-21.9	-21.9	>99
CC(=O)N=C1CC(C(C)(C)C)=NO1	CC(=O)Nc1cc(C(C)(C)C)no1	-12.6	-13.2	>99
CC(O)=Nc1cc(C(C)(C)C)no1	CC(=O)Nc1cc(C(C)(C)C)no1	-7.1	-7.8	>99
C=C(O)N=c1cc(C(C)(C)C)[nH]o1	CC(=O)Nc1cc(C(C)(C)C)no1	-37.7	-38.6	>99
S=C1CNc2cc(-c3ccccc3)ccc21	Sc1c[nH]c2cc(-c3ccccc3)ccc12	-8.5	-9.0	>99
SC1=c2ccc(-c3ccccc3)cc2=NC1	Sc1c[nH]c2cc(-c3ccccc3)ccc12	-24.8	-24.4	>99
C#CC=C(S)C(=O)OC	C#CCC(=S)C(=O)OC	9.9	9.6	<1
C=Cc1ncc(C(=O)O)[nH]1	C=Cc1nc(C(=O)O)c[nH]1	0.9	0.9	17
C=CC1=NC(C(=O)O)C=N1	C=Cc1nc(C(=O)O)c[nH]1	-20.2	-20.3	>99
CC=C1N=CC(C(=O)O)=N1	C=Cc1nc(C(=O)O)c[nH]1	-13.7	-13.5	>99
C=CC1=NC(=C(O)O)C=N1	C=Cc1nc(C(=O)O)c[nH]1	-23.6	-23.9	>99
CS(=O)(=O)C1CCCNC1C(=O)OC1=NOC(=O)C1	CS(=O)(=O)C1CCCNC1C(=O)Oc1cc(O)on1	5.7	5.8	<1
CS(=O)(=O)C1CCCNC1=C(O)Oc1cc(=O)o[nH]1	CS(=O)(=O)C1CCCNC1C(=O)Oc1cc(O)on1	-13.7	-13.8	>99
CS(=O)(=O)C1CCCNC1=C(O)Oc1cc(O)on1	CS(=O)(=O)C1CCCNC1C(=O)Oc1cc(O)on1	-16.3	-16.4	>99
CS(=O)(=O)C1CCCNC1=C(O)OC1=NOC(=O)C1	CS(=O)(=O)C1CCCNC1C(=O)Oc1cc(O)on1	-8.5	-8.7	>99
O=NCC1CCCCC1	ON=CC1CCCCC1	-15.3	-15.1	>99